## Geometry of CCCC(=O)/C=C/CCc1ccccc1, C14H18O, computed (gas phase, Å, at the energy minimum)

Rotational constants (GHz): 0.770, 0.466, 0.338

33
C14H18O
C 1.236 2.730 -0.665
C -0.086 2.728 0.091
C -1.295 2.731 -0.853
C -1.330 1.478 -1.694
O -1.095 1.495 -2.887
C -1.616 0.215 -0.964
C -1.432 -0.978 -1.535
C -1.601 -2.283 -0.832
C -0.238 -2.906 -0.469
C 0.507 -2.076 0.539
C 1.483 -1.162 0.145
C 2.129 -0.360 1.080
C 1.802 -0.458 2.428
C 0.829 -1.365 2.834
C 0.189 -2.167 1.895
H 2.078 2.766 0.025
H 1.302 3.592 -1.329
H 1.341 1.834 -1.278
H -0.132 1.857 0.749
H -0.148 3.608 0.731
H -1.252 3.588 -1.524
H -2.216 2.787 -0.269
H -1.937 0.287 0.069
H -1.077 -0.996 -2.561
H -2.146 -2.980 -1.470
H -2.181 -2.143 0.082
H -0.409 -3.906 -0.069
H 0.361 -3.017 -1.374
H 1.737 -1.076 -0.904
H 2.884 0.341 0.754
H 2.304 0.163 3.156
H 0.573 -1.453 3.881
H -0.564 -2.875 2.218